## Computed acidities of CC(C)CC(C=O)N=O (gas phase, 298.15 K, from a machine-learned potential, ±2 kJ/mol)

| ion formed | atom | deprotonation enthalpy (kJ/mol) |
| --- | --- | --- |
| CC(C)C[C-](C=O)N=O | C | 1358 |